## Conformers (calculated, gas phase, atoms numbered as in the SMILES, hydrogens last, machine-learned potential, ±0.1 kcal/mol)

### C#CC=C=Cc1ccc(Cl)cc1

conformer  shape              ΔE (kcal/mol)
1          C4-C5-C6-C7 0°     0.00
2          C4-C5-C6-C7 -173°  0.02

### C#CCN(C)C(=O)CC(=C)C

conformer  shape                                                                   ΔE (kcal/mol)
1          C2-C3-N4-C5 79°; C3-N4-C6-O7 170°; N4-C6-C8-C9 -76°; C6-C8-C9-C10 129°  0.00
2          C2-C3-N4-C5 66°; C3-N4-C6-O7 -7°; N4-C6-C8-C9 -77°; C6-C8-C9-C10 132°   0.20
3          C2-C3-N4-C5 61°; C3-N4-C6-O7 -7°; N4-C6-C8-C9 79°; C6-C8-C9-C10 -130°   0.31
4          C2-C3-N4-C5 68°; C3-N4-C6-O7 -7°; N4-C6-C8-C9 -79°; C6-C8-C9-C10 -5°    0.40
5          C2-C3-N4-C5 81°; C3-N4-C6-O7 174°; N4-C6-C8-C9 -77°; C6-C8-C9-C10 -8°   0.62